Computed enthalpies of homolysis (isolated molecules, 298.15 K, ±0.5 kcal/mol)

c1cc2c(nn1)NC2:

bond,radicals formed,enthalpy of homolysis (kcal/mol)
C-H,[c]1cnnc2c1CN2 + [H],110.7
C-H,[c]1cc2c(nn1)NC2 + [H],107.5
N-H,c1cc2c(nn1)[N]C2 + [H],94.5
C-H,[CH]1Nc2nnccc21 + [H],92.0

c1cc2c(nn1)NCC2:

bond,radicals formed,enthalpy of homolysis (kcal/mol)
C-H,[c]1cnnc2c1CCN2 + [H],111.2
C-H,[c]1cc2c(nn1)NCC2 + [H],108.6
N-H,c1cc2c(nn1)[N]CC2 + [H],92.1
C-H,[CH]1Cc2ccnnc2N1 + [H],90.9
C-H,[CH]1CNc2nnccc21 + [H],84.0

c1cc2c(nn1)NCO2:

bond,radicals formed,enthalpy of homolysis (kcal/mol)
C-H,[c]1cnnc2c1OCN2 + [H],114.1
C-H,[c]1cc2c(nn1)NCO2 + [H],108.3
C-H,[CH]1Nc2nnccc2O1 + [H],89.5
N-H,c1cc2c(nn1)[N]CO2 + [H],83.7

c1cc2c(o1)COCO2:

bond,radicals formed,enthalpy of homolysis (kcal/mol)
C-H,[c]1coc2c1OCOC2 + [H],121.0
C-H,[c]1cc2c(o1)COCO2 + [H],119.9
C-H,[CH]1OCc2occc2O1 + [H],97.0
C-H,[CH]1OCOc2ccoc21 + [H],83.0

c1cc2c(o1)NCC2:

bond,radicals formed,enthalpy of homolysis (kcal/mol)
C-H,[c]1coc2c1CCN2 + [H],118.8
C-H,[c]1cc2c(o1)NCC2 + [H],118.7
C-H,[CH]1Cc2ccoc2N1 + [H],92.1
C-H,[CH]1CNc2occc21 + [H],86.5
N-H,c1cc2c(o1)[N]CC2 + [H],72.3

c1cc2c(o1)OCC2:

bond,radicals formed,enthalpy of homolysis (kcal/mol)
C-H,[c]1cc2c(o1)OCC2 + [H],120.0
C-H,[c]1coc2c1CCO2 + [H],118.9
C-H,[CH]1Cc2ccoc2O1 + [H],95.6
C-H,[CH]1COc2occc21 + [H],87.0

c1cc2c(s1)CCCC2:

bond,radicals formed,enthalpy of homolysis (kcal/mol)
C-H,[c]1cc2c(s1)CCCC2 + [H],117.4
C-H,[c]1csc2c1CCCC2 + [H],114.9
C-H,[CH]1CCc2ccsc2C1 + [H],99.2
C-H,[CH]1CCc2sccc2C1 + [H],99.0
C-H,[CH]1CCCc2sccc21 + [H],87.2
C-H,[CH]1CCCc2ccsc21 + [H],84.2